Conformers (computed, isolated molecules, atoms numbered as in the SMILES, hydrogens last, from a machine-learned potential, ±0.1 kcal/mol)

**CCC1(CC)S[C@@H]1Cl**

conformer  shape                               relative energy (kcal/mol)
1          C1-C2-C3-C4 -59°; C2-C3-C4-C5 -60°  0.00
2          C1-C2-C3-C4 58°; C2-C3-C4-C5 57°    0.23
3          C1-C2-C3-C4 169°; C2-C3-C4-C5 58°   1.28
4          C1-C2-C3-C4 -63°; C2-C3-C4-C5 177°  1.57
5          C1-C2-C3-C4 93°; C2-C3-C4-C5 -61°   2.12

19
CCC1(CC)S[C@@H]1Cl conformer 1, 0.00 kcal/mol
C -0.9154 1.8134 0.1401
C -1.0789 0.4572 -0.5392
C -0.2890 -0.6319 0.1523
C 1.2100 -0.4337 0.2535
C 1.8876 -0.3184 -1.1035
S -0.8089 -2.3535 -0.2409
C -0.9183 -1.3813 1.2651
Cl -2.4951 -0.9193 1.8911
H 0.1115 2.1724 0.0821
H -1.5525 2.5536 -0.3409
H -1.1988 1.7574 1.1908
H -0.7548 0.5147 -1.5786
H -2.1281 0.1693 -0.5534
H 1.3996 0.4648 0.8463
H 1.6306 -1.2761 0.8036
H 1.6686 -1.1956 -1.7124
H 1.5513 0.5644 -1.6452
H 2.9672 -0.2461 -0.9881
H -0.2868 -1.7111 2.0774

19
CCC1(CC)S[C@@H]1Cl conformer 2, 0.23 kcal/mol
C -0.4500 1.9834 0.0682
C 0.2475 0.9781 -0.8423
C 0.6666 -0.2755 -0.1008
C -0.4246 -1.0564 0.5955
C -1.5303 -1.4938 -0.3535
S 1.9410 -1.2942 -0.9525
C 2.0205 -0.2394 0.4995
Cl 2.3283 -0.9391 2.0815
H -0.6603 2.9039 -0.4737
H -1.3952 1.5956 0.4451
H 0.1757 2.2324 0.9259
H -0.4046 0.7023 -1.6719
H 1.1372 1.4262 -1.2854
H -0.8359 -0.4311 1.3927
H 0.0197 -1.9256 1.0752
H -1.1187 -2.0923 -1.1664
H -2.2677 -2.0979 0.1719
H -2.0503 -0.6416 -0.7902
H 2.6010 0.6647 0.3813

19
CCC1(CC)S[C@@H]1Cl conformer 3, 1.28 kcal/mol
C 2.2082 0.9020 0.1963
C 0.7608 0.8135 -0.2617
C -0.0485 -0.3593 0.2687
C -1.5359 -0.2621 0.0087
C -1.8790 -0.1415 -1.4692
S 0.6645 -2.0406 0.0225
C 0.4104 -1.0482 1.4976
Cl -0.7380 -1.5680 2.7237
H 2.7226 1.6879 -0.3531
H 2.2835 1.1427 1.2559
H 2.7327 -0.0353 0.0143
H 0.2262 1.7246 0.0242
H 0.7294 0.7677 -1.3506
H -1.9103 0.6096 0.5544
H -2.0257 -1.1374 0.4293
H -1.4672 -0.9846 -2.0243
H -2.9585 -0.1417 -1.6072
H -1.4902 0.7771 -1.9053
H 1.3151 -0.7064 1.9757

19
CCC1(CC)S[C@@H]1Cl conformer 4, 1.57 kcal/mol
C -0.5029 -2.0792 -0.7750
C -1.1901 -0.7163 -0.8016
C -0.3194 0.4034 -0.2679
C 0.0559 0.2635 1.1984
C 0.9830 1.3211 1.7768
S -0.8062 2.0835 -0.8449
C 0.6301 1.0646 -1.1945
Cl 0.8790 0.4465 -2.8237
H -0.3058 -2.4186 0.2403
H -1.1382 -2.8234 -1.2526
H 0.4418 -2.0486 -1.3165
H -2.1035 -0.7447 -0.2044
H -1.4847 -0.4719 -1.8200
H -0.8782 0.2438 1.7642
H 0.5130 -0.7205 1.3241
H 1.9804 1.2654 1.3417
H 0.5918 2.3231 1.6123
H 1.0901 1.1678 2.8491
H 1.5639 1.4405 -0.8057

**CC[C@@]1(CCC(=O)Oc2ncncn2)CC[C@H]2NC[C@H]2C1**

conformer  shape                                                                                      relative energy (kcal/mol)
1          C1-C2-C3-C4 -58°; C2-C3-C4-C5 -58°; C3-C4-C5-C6 -173°; C4-C5-C6-O7 -1°; C5-C6-O8-C9 173°   0.00
2          C1-C2-C3-C4 -169°; C2-C3-C4-C5 -52°; C3-C4-C5-C6 -68°; C4-C5-C6-O7 127°; C5-C6-O8-C9 177°  0.19
3          C1-C2-C3-C4 -59°; C2-C3-C4-C5 -59°; C3-C4-C5-C6 -173°; C4-C5-C6-O7 1°; C5-C6-O8-C9 -179°   0.24
4          C1-C2-C3-C4 49°; C2-C3-C4-C5 57°; C3-C4-C5-C6 82°; C4-C5-C6-O7 39°; C5-C6-O8-C9 -178°      0.28
5          C1-C2-C3-C4 178°; C2-C3-C4-C5 -61°; C3-C4-C5-C6 85°; C4-C5-C6-O7 33°; C5-C6-O8-C9 -173°    0.64